A distorted molecule: computed positions (Å) and forces (meV/Å, ±9); atoms in the order of the SMILES, hydrogens last

**CC(=O)CC[C@@H](C#N)c1ccc(Cl)cc1**

Energy above the relaxed shape: 523 meV

27
positions, forces
C -0.845 -4.280 0.639 -237 -1203 -805
C -0.480 -2.840 0.834 -2782 -1462 -1510
O 0.562 -2.564 1.288 3316 1470 1554
C -1.506 -1.831 0.374 657 392 1394
C -1.004 -0.407 0.457 -36 156 -23
C 0.096 -0.094 -0.558 774 -196 -333
C -0.373 -0.386 -1.942 454 641 1563
N -0.792 -0.603 -2.989 -317 -240 -876
C 0.626 1.340 -0.375 -1267 -1935 -1496
C 1.562 1.577 0.580 1378 43 2029
C 2.032 2.856 0.828 -1947 1224 -2487
C 1.514 3.949 0.007 -118 -2559 713
Cl 2.049 5.521 0.322 297 864 115
C 0.560 3.695 -0.980 1046 -2572 1357
C 0.148 2.330 -1.176 406 3019 87
H -1.858 -4.513 0.997 288 139 -102
H -0.112 -4.949 1.137 -467 556 -362
H -0.847 -4.498 -0.470 25 184 1086
H -1.850 -2.080 -0.588 -372 -348 -1400
H -2.354 -1.984 1.027 -397 93 276
H -1.814 0.291 0.298 -322 162 -108
H -0.611 -0.185 1.447 100 -150 54
H 0.937 -0.787 -0.382 -304 240 -2
H 1.909 0.739 1.212 -125 553 -428
H 2.710 3.083 1.583 1076 224 1086
H 0.192 4.474 -1.563 -613 1108 -936
H -0.545 2.164 -1.963 -510 -402 -444